## Geometry (computed, isolated molecules, Å, at the energy minimum)

18
C6H9ClOS
H 1.515 0.463 -0.806
H -0.411 -3.682 -0.183
C 0.038 -0.301 0.539
C 0.355 2.071 0.003
C -0.583 -2.787 0.406
Cl 1.392 3.300 -0.775
H 0.069 2.481 0.969
C 1.079 0.745 0.152
S -1.601 0.331 -0.035
H -0.039 -0.429 1.619
C -0.877 1.789 -0.831
H -0.600 1.577 -1.862
H -1.601 2.599 -0.802
C 0.270 -1.660 -0.110
O 1.086 -1.813 -0.990
H -0.335 -2.979 1.451
H 1.880 0.803 0.886
H -1.637 -2.510 0.366
SMILES: CC(=O)[C@H]1C[C@@H](Cl)CS1

45
C13H23N4O3PS
H -2.743 -1.641 0.010
H -1.020 -6.006 0.530
H 2.679 -0.229 -1.284
H 1.502 0.638 1.397
N 0.412 -4.452 0.656
H 0.257 -1.051 -2.023
P -0.397 2.720 0.653
H 1.561 2.748 2.202
H 3.236 -0.693 0.315
C 0.363 1.241 -0.297
C -0.560 -0.005 -0.312
H -1.008 3.440 -1.962
S 0.811 1.923 -1.936
H 1.762 3.824 0.795
C -2.896 -0.979 -0.842
C -1.147 1.840 2.082
O 1.792 2.938 -1.645
N -1.677 -4.149 1.367
C -0.565 2.750 -2.672
C 0.075 -1.244 -0.968
H -3.925 -0.635 -0.879
H -0.699 -0.266 0.746
N -1.020 -3.031 1.573
C 1.208 -2.188 1.107
H -1.387 2.605 2.822
C -1.989 0.222 -0.776
O 1.174 0.848 -2.824
C 1.055 3.434 1.524
C 1.706 0.805 0.335
H -0.625 -2.076 -0.903
H 0.670 4.273 2.105
N 0.213 -3.243 1.151
H -2.076 1.350 1.801
C 1.395 -1.637 -0.308
H 1.844 -2.436 -0.901
O -2.404 1.333 -1.028
C 2.347 -0.445 -0.270
H -0.475 1.118 2.552
H 2.143 -2.600 1.478
H -2.681 -1.552 -1.745
H -1.289 2.026 -3.022
H 2.414 1.628 0.282
H 0.857 -1.432 1.806
C -0.789 -4.996 0.812
H -0.103 3.279 -3.504
SMILES: CC(=O)[C@H]1C[C@H](Cn2ncnn2)CC[C@@]1(P(C)C)S(C)(=O)=O